**Calculated bonds broken and formed (gas phase, 298.15 K, bond dissociation enthalpies in kJ/mol, machine-learned potential, ±2 kJ/mol)**

C=CSC(C=C)CN + CCl → C + C=CSC(Cl)(C=C)CN
Broken: H-C in C=CSC(C=C)CN 348, C-Cl in CCl 350
Formed: H-C in C 438, C-Cl in C=CSC(Cl)(C=C)CN 282
ΔH = 698 - 720 = -22 kJ/mol